## Electron affinities of radicals (calculated, gas phase, 298.15 K, ±3 kJ/mol)

radical: anion; electron affinity (kJ/mol)
- [CH2]C(=O)Nc1ccc(C(=O)N=[N+]=[N-])cc1: [CH2-]C(=O)Nc1ccc(C(=O)N=[N+]=[N-])cc1; 232.1
- CC(=O)[N]c1ccc(C(=O)N=[N+]=[N-])cc1: CC(=O)[N-]c1ccc(C(=O)N=[N+]=[N-])cc1; 312.3